## Bond dissociation enthalpies of CS(=O)(=O)COC(=O)NCCN (computed, isolated molecules, 298.15 K, from a machine-learned potential, ±0.5 kcal/mol)

bond	radicals formed	bond dissociation enthalpy (kcal/mol)
C-S	C[S](=O)=O + [CH2]OC(=O)NCCN	67.4
C-S	[CH3] + NCCNC(=O)OC[S](=O)=O	70.8
C-C	[CH2]NC(=O)OCS(C)(=O)=O + [CH2]N	78.3
C-N	[CH2]CNC(=O)OCS(C)(=O)=O + [NH2]	87.6
C-O	[CH2]S(C)(=O)=O + NCCNC([O])=O	87.7
C-H	CS(=O)(=O)COC(=O)NC[CH]N + [H]	91.4
C-H	CS(=O)(=O)COC(=O)N[CH]CN + [H]	95.6
C-H	CS(=O)(=O)[CH]OC(=O)NCCN + [H]	97.5
C-O	CS(=O)(=O)C[O] + NCCN[C]=O	99.5
C-N	CS(=O)(=O)COC([NH])=O + [CH2]CN	100.0
N-H	CS(=O)(=O)COC(=O)NCC[NH] + [H]	101.6
C-H	[CH2]S(=O)(=O)COC(=O)NCCN + [H]	103.6
C-N	CS(=O)(=O)CO[C]=O + [NH]CCN	104.6
N-H	CS(=O)(=O)COC(=O)[N]CCN + [H]	107.9